Electron affinities of radicals (computed, isolated molecules, 298.15 K, ±1.8 kJ/mol)

radical: anion; electron affinity (kJ/mol)
- Fc1ccsc1C[N]C12CCCCCC1SCOC2: Fc1ccsc1C[N-]C12CCCCCC1SCOC2; 157.7
- FC1=C[N]N=C1: Fc1cn[n-]c1; 289.3
- FC1=N[N]N=C1: Fc1cn[n-]n1; 343.4